**Calculated conformers (gas phase, atoms numbered as in the SMILES, hydrogens last, ±0.4 kJ/mol)**

**CC(=O)CN(C)c1cc2c(n1CN)CSCS2**

conformer: shape | energy above the lowest (kJ/mol)
1: C1-C2-C4-N5 165°; C2-C4-N5-C6 168°; C4-N5-C7-C8 -47°; C10-N11-C12-N13 64°; N11-C12-N13-H29 -171°; hydrogen bond N13-H···O3 2.19 Å | 0.0
2: C1-C2-C4-N5 180°; C2-C4-N5-C6 -77°; C4-N5-C7-C8 109°; C10-N11-C12-N13 90°; N11-C12-N13-H29 64° | 4.6
3: C1-C2-C4-N5 178°; C2-C4-N5-C6 74°; C4-N5-C7-C8 -31°; C10-N11-C12-N13 97°; N11-C12-N13-H29 65° | 5.8
4: C1-C2-C4-N5 96°; C2-C4-N5-C6 67°; C4-N5-C7-C8 107°; C10-N11-C12-N13 80°; N11-C12-N13-H29 62° | 6.3
5: C1-C2-C4-N5 -177°; C2-C4-N5-C6 -90°; C4-N5-C7-C8 108°; C10-N11-C12-N13 -97°; N11-C12-N13-H29 -171° | 7.3

**NC(=O)CC(=O)OC[N+](=O)[O-]**

1: H12-N1-C2-O3 -6°; N1-C2-C4-C5 -31°; C2-C4-C5-O6 28°; C4-C5-O7-C8 -173°; C5-O7-C8-N9 77°; hydrogen bond N1-H···O6 2.03 Å | 0.0
2: H12-N1-C2-O3 179°; N1-C2-C4-C5 -12°; C2-C4-C5-O6 -99°; C4-C5-O7-C8 -179°; C5-O7-C8-N9 81°; hydrogen bond N1-H···O10 2.05 Å | 0.5
3: H12-N1-C2-O3 -175°; N1-C2-C4-C5 -9°; C2-C4-C5-O6 7°; C4-C5-O7-C8 176°; C5-O7-C8-N9 -78°; hydrogen bond N1-H···O6 1.99 Å | 1.4

**CSCOC(=O)OCCc1ccccc1**

1: C1-S2-C3-O4 69°; S2-C3-O4-C5 83°; C3-O4-C5-O6 7°; O4-C5-O7-C8 -179°; C5-O7-C8-C9 -178° | 0.0
2: C1-S2-C3-O4 -69°; S2-C3-O4-C5 173°; C3-O4-C5-O6 4°; O4-C5-O7-C8 170°; C5-O7-C8-C9 -98° | 1.2
3: C1-S2-C3-O4 -83°; S2-C3-O4-C5 95°; C3-O4-C5-O6 1°; O4-C5-O7-C8 -179°; C5-O7-C8-C9 -178° | 1.9
4: C1-S2-C3-O4 68°; S2-C3-O4-C5 177°; C3-O4-C5-O6 -2°; O4-C5-O7-C8 179°; C5-O7-C8-C9 -82° | 2.3
5: C1-S2-C3-O4 68°; S2-C3-O4-C5 180°; C3-O4-C5-O6 -2°; O4-C5-O7-C8 -179°; C5-O7-C8-C9 80° | 2.4

**C=C[C@@H](O)[C@@H]1CO1**

1: C1-C2-C3-O4 -3°; C2-C3-O4-H12 165°; C2-C3-C5-C6 -89°; hydrogen bond O4-H···O7 2.20 Å | 0.0
2: C1-C2-C3-O4 129°; C2-C3-O4-H12 162°; C2-C3-C5-C6 -86°; hydrogen bond O4-H···O7 2.17 Å | 0.0
3: C1-C2-C3-O4 -126°; C2-C3-O4-H12 171°; C2-C3-C5-C6 -89°; hydrogen bond O4-H···O7 2.21 Å | 5.1
4: C1-C2-C3-O4 116°; C2-C3-O4-H12 68°; C2-C3-C5-C6 18° | 8.3
5: C1-C2-C3-O4 -7°; C2-C3-O4-H12 -54°; C2-C3-C5-C6 141° | 8.7

**C=C[C@@H](O)[C@H]1CO1**

1: C1-C2-C3-O4 2°; C2-C3-O4-H12 78°; C2-C3-C5-C6 -156°; hydrogen bond O4-H···O7 2.21 Å | 0.0
2: C1-C2-C3-O4 121°; C2-C3-O4-H12 78°; C2-C3-C5-C6 -153°; hydrogen bond O4-H···O7 2.20 Å | 1.2
3: C1-C2-C3-O4 -4°; C2-C3-O4-H12 177°; C2-C3-C5-C6 99° | 1.3
4: C1-C2-C3-O4 -116°; C2-C3-O4-H12 67°; C2-C3-C5-C6 -149° | 1.5
5: C1-C2-C3-O4 129°; C2-C3-O4-H12 173°; C2-C3-C5-C6 105° | 3.3

**COC/C(C)=C/[N+](=O)[O-]**

1: C1-O2-C3-C4 179°; O2-C3-C4-C5 180°; C4-C6-N7-O8 177° | 0.0
2: C1-O2-C3-C4 -84°; O2-C3-C4-C5 173°; C4-C6-N7-O8 167° | 3.2
3: C1-O2-C3-C4 69°; O2-C3-C4-C5 52°; C4-C6-N7-O8 159° | 4.2
4: C1-O2-C3-C4 -176°; O2-C3-C4-C5 54°; C4-C6-N7-O8 161° | 5.9